## Bonds broken and formed, computed (gas phase, 298.15 K, bond dissociation enthalpies in kJ/mol, machine-learned potential, ±2 kJ/mol)

CCCC(CS)N(C)C + [H][H] (hydrogen) → CCC(CS)N(C)C + C (methane); broken C-C in CCCC(CS)N(C)C 369.5, H-H in [H][H] (hydrogen) 435.4; formed C-H in CCC(CS)N(C)C 420.4, C-H in C (methane) 438.0; ΔH 804.9 - 858.4 = -53.5 kJ/mol